Electron affinities of radicals (computed, gas phase, 298.15 K, ±0.02 eV)

{"radical": "[O]B(O)CC(O)CO", "anion": "[O-]B(O)CC(O)CO", "electron_affinity_ev": 3.776}